Calculated positions (Å), a relaxed molecule. Atoms in the order of the SMILES, hydrogens last

atom x y z
C1 -0.479 -2.375 0.739
S2 0.809 -1.702 1.801
C3 0.349 0.041 1.732
N4 0.501 0.632 0.424
C5 -0.571 0.920 -0.348
O6 -1.728 0.786 0.001
C7 -0.280 1.474 -1.745
C8 1.132 1.535 -2.103
N9 2.266 1.554 -2.323
H10 -1.466 -2.157 1.142
H11 -0.328 -3.452 0.708
H12 -0.397 -1.979 -0.270
H13 0.991 0.549 2.447
H14 -0.690 0.169 2.024
H15 1.424 0.685 0.024
H16 -0.716 2.471 -1.794
H17 -0.816 0.851 -2.457

Bonds of each atom but hydrogen, with their lengths:
C1: S2 1.800, H10 1.088, H11 1.088, H12 1.087
S2: C1 1.800, C3 1.804
C3: S2 1.804, N4 1.443, H13 1.087, H14 1.087
N4: C3 1.443, C5 1.352, H15 1.007
C5: N4 1.352, O6 1.216, C7 1.531
O6: C5 1.216
C7: C5 1.531, C8 1.458, H16 1.089, H17 1.087
C8: C7 1.458, N9 1.155
N9: C8 1.155

Double bond: C5=O6
Triple bond: C8#N9

SMILES: CSCNC(=O)CC#N